Electron affinities of radicals, calculated (isolated molecules, 298.15 K, ±2 kJ/mol)

radical	anion	electron affinity (kJ/mol)
COCN=C[CH]C(C)=O	COCN=C[CH-]C(C)=O	242
[CH2]C(=O)CC=NCOC	[CH2-]C(=O)CC=NCOC	215